One bond to hydrogen stretched or pressed, computed positions (Å) and forces (eV/Å, ±0.009). Atoms in the order of the SMILES, hydrogens last

molecule	bond	relaxed length (Å)	length (Å)	force on H, away from its neighbour (eV/Å)	energy above the relaxed shape (eV)
N#CC/C=C\c1cccc(-c2ccc(Cl)cc2)c1	C4–H21	1.081	1.189	-2.753	0.163

# N#CC/C=C\c1cccc(-c2ccc(Cl)cc2)c1

N1: at (-0.760, -3.594, 0.958); force (0.027, -0.022, 0.007)
C2: at (-1.658, -2.910, 0.705); force (-0.031, 0.028, -0.005)
C3: at (-2.761, -2.004, 0.375); force (-0.064, -0.059, 0.079)
C4: at (-3.190, -1.152, 1.543); force (-1.617, -1.096, 1.626)
C5: at (-2.817, 0.118, 1.729); force (-0.101, -0.014, 0.111)
C6: at (-1.859, 0.857, 0.885); force (0.032, -0.022, -0.027)
C7: at (-2.181, 2.125, 0.396); force (-0.018, 0.017, -0.005)
C8: at (-1.283, 2.804, -0.417); force (-0.005, 0.019, 0.010)
C9: at (-0.053, 2.239, -0.734); force (-0.018, -0.024, 0.016)
C10: at (0.304, 0.986, -0.229); force (-0.005, 0.011, 0.011)
C11: at (1.620, 0.385, -0.533); force (0.008, -0.023, -0.010)
C12: at (1.766, -1.000, -0.653); force (0.009, 0.019, 0.005)
C13: at (3.000, -1.569, -0.937); force (0.001, 0.002, 0.006)
C14: at (4.105, -0.745, -1.105); force (-0.011, 0.009, 0.007)
Cl15: at (5.648, -1.444, -1.460); force (0.004, -0.006, -0.003)
C16: at (3.991, 0.633, -0.986); force (-0.018, -0.016, -0.003)
C17: at (2.751, 1.188, -0.700); force (0.003, 0.014, -0.004)
C18: at (-0.612, 0.310, 0.580); force (-0.010, -0.005, 0.000)
H19: at (-2.433, -1.375, -0.452); force (-0.001, 0.020, -0.004)
H20: at (-3.600, -2.606, 0.027); force (0.010, 0.000, -0.004)
H21: at (-3.945, -1.653, 2.313); force (1.751, 1.161, -1.779)
H22: at (-3.258, 0.661, 2.557); force (0.011, -0.002, -0.014)
H23: at (-3.138, 2.567, 0.639); force (0.009, -0.007, 0.001)
H24: at (-1.544, 3.776, -0.812); force (-0.001, -0.012, 0.005)
H25: at (0.626, 2.769, -1.385); force (0.016, 0.012, -0.019)
H26: at (0.910, -1.650, -0.532); force (0.003, -0.005, -0.003)
H27: at (3.105, -2.639, -1.030); force (0.000, -0.003, -0.003)
H28: at (4.863, 1.258, -1.107); force (0.013, 0.007, 0.001)
H29: at (2.671, 2.260, -0.583); force (-0.001, -0.009, 0.002)
H30: at (-0.334, -0.641, 1.017); force (0.004, 0.003, -0.004)